Effects of one substituent, computed (gas phase, 298.15 K, ±0.7 kcal/mol)

Addition of methanol to the carbonyl group with CO:

substituent	molecule	product	reaction enthalpy (kcal/mol)
benzyl	O=C(Cc1ccccc1)C[N+](=O)[O-]	COC(O)(Cc1ccccc1)C[N+](=O)[O-]	-13.9
difluoromethyl	O=C(C[N+](=O)[O-])C(F)F	COC(O)(C[N+](=O)[O-])C(F)F	-18.7
cyanomethyl	N#CCC(=O)C[N+](=O)[O-]	COC(O)(CC#N)C[N+](=O)[O-]	-16.4
propargyl	C#CCC(=O)C[N+](=O)[O-]	C#CCC(O)(C[N+](=O)[O-])OC	-15.1
H	O=CC[N+](=O)[O-]	COC(O)C[N+](=O)[O-]	-16.6
ethynyl	C#CC(=O)C[N+](=O)[O-]	C#CC(O)(C[N+](=O)[O-])OC	-14.1

Deprotonation enthalpy:

substituent	molecule	product	deprotonation enthalpy (kcal/mol)
fluoro	O=S(=O)(NCF)c1cccc(-c2ccccc2)c1	O=S(=O)([N-]CF)c1cccc(-c2ccccc2)c1	334.0
mercapto	O=S(=O)(NCS)c1cccc(-c2ccccc2)c1	O=S(=O)([N-]CS)c1cccc(-c2ccccc2)c1	334.8
H	CNS(=O)(=O)c1cccc(-c2ccccc2)c1	C[N-]S(=O)(=O)c1cccc(-c2ccccc2)c1	343.2
methyl	CCNS(=O)(=O)c1cccc(-c2ccccc2)c1	CC[N-]S(=O)(=O)c1cccc(-c2ccccc2)c1	342.5
chloro	O=S(=O)(NCCl)c1cccc(-c2ccccc2)c1	O=S(=O)([N-]CCl)c1cccc(-c2ccccc2)c1	330.5
amino	NCNS(=O)(=O)c1cccc(-c2ccccc2)c1	NC[N-]S(=O)(=O)c1cccc(-c2ccccc2)c1	339.6
hydroxy	O=S(=O)(NCO)c1cccc(-c2ccccc2)c1	O=S(=O)([N-]CO)c1cccc(-c2ccccc2)c1	337.2

Proton affinity:

substituent	molecule	product	proton affinity (kcal/mol)
carboxy	O=C(O)c1cc(Cl)no1	O=C(O)c1cc(Cl)[nH+]o1	194.2
methylthio	CSc1cc(Cl)no1	CSc1cc(Cl)[nH+]o1	205.8
fluoro	Fc1cc(Cl)no1	Fc1cc(Cl)[nH+]o1	192.9
bromo	Clc1cc(Br)on1	Clc1cc(Br)o[nH+]1	196.6
methylsulfonyl	CS(=O)(=O)c1cc(Cl)no1	CS(=O)(=O)c1cc(Cl)[nH+]o1	193.4
methyl	Cc1cc(Cl)no1	Cc1cc(Cl)[nH+]o1	203.9
cyano	N#Cc1cc(Cl)no1	N#Cc1cc(Cl)[nH+]o1	185.8
formyl	O=Cc1cc(Cl)no1	O=Cc1cc(Cl)[nH+]o1	192.1
methoxycarbonyl	COC(=O)c1cc(Cl)no1	COC(=O)c1cc(Cl)[nH+]o1	197.3
vinyl	C=Cc1cc(Cl)no1	C=Cc1cc(Cl)[nH+]o1	203.6
carbamoyl	NC(=O)c1cc(Cl)no1	NC(=O)c1cc(Cl)[nH+]o1	195.1
isopropyl	CC(C)c1cc(Cl)no1	CC(C)c1cc(Cl)[nH+]o1	206.1
hydroxy	Oc1cc(Cl)no1	Oc1cc(Cl)[nH+]o1	201.2
mercapto	Sc1cc(Cl)no1	Sc1cc(Cl)[nH+]o1	201.3
acetyl	CC(=O)c1cc(Cl)no1	CC(=O)c1cc(Cl)[nH+]o1	195.6
hydroxymethyl	OCc1cc(Cl)no1	OCc1cc(Cl)[nH+]o1	203.7
amino	Nc1cc(Cl)no1	Nc1cc(Cl)[nH+]o1	210.3
H	Clc1ccon1	Clc1cco[nH+]1	197.9
phenyl	Clc1cc(-c2ccccc2)on1	Clc1cc(-c2ccccc2)o[nH+]1	207.4
benzyl	Clc1cc(Cc2ccccc2)on1	Clc1cc(Cc2ccccc2)o[nH+]1	206.8